Calculated isomers (isolated molecules, 298.15 K)

C12H14N2O (±3 kJ/mol)

{"isomer": "CCc1cccc2cc(NC(C)=O)[nH]c12", "delta_h_relative_to_the_lowest_isomer_listed_kj_per_mol": 0}
{"isomer": "CC(C)c1cccc(C(=O)NCC#N)c1", "delta_h_relative_to_the_lowest_isomer_listed_kj_per_mol": 71}
{"isomer": "Cc1ccc(CN(C)C(=O)CC#N)cc1", "delta_h_relative_to_the_lowest_isomer_listed_kj_per_mol": 94}
{"isomer": "NC(=O)[C@@H]1C[C@H]1/C=C/c1ccc(N)cc1", "delta_h_relative_to_the_lowest_isomer_listed_kj_per_mol": 130}
{"isomer": "CO/C(CCC#N)=N/Cc1ccccc1", "delta_h_relative_to_the_lowest_isomer_listed_kj_per_mol": 167}
{"isomer": "Nc1ccc([C@@H]2NC(=O)[C@H]2C2CC2)cc1", "delta_h_relative_to_the_lowest_isomer_listed_kj_per_mol": 178}
{"isomer": "COc1cnc2ccccc2c1N(C)C", "delta_h_relative_to_the_lowest_isomer_listed_kj_per_mol": 183}
{"isomer": "N#Cc1ccc([C@@H](CN)C[C@@H]2CO2)cc1", "delta_h_relative_to_the_lowest_isomer_listed_kj_per_mol": 232}
{"isomer": "CCc1ccc(NCc2ccon2)cc1", "delta_h_relative_to_the_lowest_isomer_listed_kj_per_mol": 241}
{"isomer": "CN(C)/C=C/OCc1ccc(C#N)cc1", "delta_h_relative_to_the_lowest_isomer_listed_kj_per_mol": 261}
{"isomer": "C[C@@H](c1cnc2cocc2n1)C1CCC1", "delta_h_relative_to_the_lowest_isomer_listed_kj_per_mol": 279}
{"isomer": "C=C[C@@H](N/C=C\\[C@@H]1CO1)c1ccncc1", "delta_h_relative_to_the_lowest_isomer_listed_kj_per_mol": 355}

C15H16O (±1.1 kJ/mol)

{"isomer": "C#CC[C@@H]1C[C@H]1/C=C/c1ccc(OC)cc1", "delta_h_relative_to_the_lowest_isomer_listed_kj_per_mol": 0}
{"isomer": "C#CC[C@@H]1C[C@H]1/C=C\\c1ccc(OC)cc1", "delta_h_relative_to_the_lowest_isomer_listed_kj_per_mol": 2}
{"isomer": "C#CC[C@@H]1C[C@@H]1/C=C/c1ccc(OC)cc1", "delta_h_relative_to_the_lowest_isomer_listed_kj_per_mol": 3}
{"isomer": "C#CC[C@@H]1C[C@@H]1/C=C\\c1ccc(OC)cc1", "delta_h_relative_to_the_lowest_isomer_listed_kj_per_mol": 6}